# Geometry, computed (gas phase, Å, at the energy minimum)

## CC(C)c1ccc2[nH]c(Br)nc2c1C(F)(F)C#N, C12H10BrF2N3

Rotational constants (GHz): 0.619, 0.189, 0.154

28
CC(C)c1ccc2[nH]c(Br)nc2c1C(F)(F)C#N C12H10BrF2N3
H -1.9068 0.1460 2.3952
H 0.9258 -2.8293 1.0758
C -1.1167 -0.4565 -2.0131
N 2.9667 3.2941 0.7026
H -0.7998 -3.1754 0.9440
C -0.3447 -1.1618 1.6463
H 0.4003 -0.7370 2.3096
C -1.7149 -0.9196 2.2790
C 2.2763 2.3732 0.7892
C 0.5747 0.6148 0.0225
H -0.4626 1.3001 -4.2893
Br 1.5037 3.5514 -4.2550
C -1.0822 -0.9817 -0.7341
C 0.8918 2.3086 -3.0198
H -1.7234 -1.8215 -0.5076
F 2.3234 0.2308 1.5498
H -1.7628 -1.3872 3.2624
H -1.7641 -0.8705 -2.7726
C -0.0460 -2.6566 1.5362
H -0.0397 -3.1060 2.5289
C 1.4531 1.1823 1.1073
C -0.2572 -0.4792 0.2915
C -0.2786 0.6200 -2.2579
F 0.6920 1.5339 2.1829
N 1.2850 2.2259 -1.7878
H -2.5112 -1.3439 1.6662
N -0.0420 1.3839 -3.3824
C 0.5595 1.1613 -1.2701

## NCN[C@H]1CC[C@@H]2CNCC[C@]2(C(=O)c2nn[nH]n2)OC1, C12H21N7O2

Rotational constants (GHz): 0.378, 0.256, 0.195

42
NCN[C@H]1CC[C@@H]2CNCC[C@]2(C(=O)c2nn[nH]n2)OC1 C12H21N7O2
H 0.3763 -0.1757 -3.1123
H 0.6198 0.6312 3.0970
H -0.6628 2.0251 -3.6588
N -3.6262 -0.4369 2.4838
H -2.5213 -2.1146 1.7486
N -1.2482 -0.8629 2.7857
H -1.4362 1.2550 -2.2633
N 2.5310 -4.0573 -1.5429
H 1.5245 1.1710 -2.9628
H 1.8937 2.1908 1.6534
H -1.5946 0.4185 1.1280
N 1.2072 -2.4790 -2.3887
C -0.0247 2.5583 -0.4318
H -0.7478 -1.9447 0.5649
H -0.3494 1.8910 2.3634
H 2.1498 0.5085 1.3199
H -0.8596 3.6191 -1.9514
H 0.8586 -1.3181 0.9085
H -0.9531 2.1257 -0.0341
H -1.2852 -0.2571 3.5959
C 2.0565 -1.9827 -1.4963
H -4.5105 -0.8236 2.7828
C 1.4078 1.3032 1.2430
C -2.5636 -1.4394 2.6065
O -0.1967 -0.4801 -0.6949
C 0.9078 0.3147 -1.0913
C -0.5122 1.7287 -2.6214
H 2.0175 2.0464 -0.6535
H 1.1136 -4.4411 -2.9648
O 3.2785 -0.0971 -0.8710
N 1.5543 -3.7510 -2.3800
N 2.8704 -2.9348 -0.9732
N -0.1522 2.9055 -1.8415
H -2.7824 -2.0441 3.4847
C -0.1571 -1.0312 0.6167
C 1.1249 1.5760 -0.2374
C 0.2127 0.9811 2.1450
C 2.1816 -0.5389 -1.1154
H 0.1890 3.4652 0.1361
H -3.7469 -0.1406 1.5254
C 0.6222 0.7212 -2.5453
C -0.7670 -0.0852 1.6429

## NCN[C@H]1CC[C@@H]2CNCC[C@@]2(C(=O)c2nn[nH]n2)OC1, C12H21N7O2

Rotational constants (GHz): 0.396, 0.238, 0.179

42
NCN[C@H]1CC[C@@H]2CNCC[C@@]2(C(=O)c2nn[nH]n2)OC1 C12H21N7O2
C 2.6503 3.0698 1.2825
C -1.5610 -3.1171 0.7799
H 1.5597 2.4341 -1.0550
H 1.9383 4.6319 2.3619
H -2.6112 -1.2391 1.0306
H 0.3174 -3.2103 -1.2031
H -2.1401 -3.6267 1.5488
C -1.5920 -1.6189 1.0369
N 2.5460 3.8372 2.5089
H -0.1626 -4.5936 0.7392
H 2.5235 -1.4319 -1.0304
H 2.5020 0.3060 0.7645
H -0.7647 2.3360 -0.4252
H 3.4145 2.2993 1.4470
H 1.0266 1.9722 1.7680
H 1.2710 -0.5783 -1.8878
N 1.3376 2.5385 0.9856
H 3.1443 0.8210 -0.7746
H 1.0008 -1.3063 1.0485
C 0.6471 -2.9718 -0.1871
H 3.4515 4.1830 2.7942
C 2.2210 0.5358 -0.2670
C -1.4428 -0.9401 -1.3572
H -0.2853 1.0495 -1.5380
N -0.1842 -3.5884 0.8438
C 1.2718 1.7570 -0.2432
C -0.1820 1.4199 -0.5143
H 2.9610 3.6536 0.4061
C -0.7473 -0.8609 0.0092
H -5.3039 1.2498 -0.9632
C 1.6800 -0.7515 -0.8909
H -1.1555 -1.4082 2.0140
N -4.1163 1.0485 -2.6149
N -4.4562 0.8700 -1.3498
H -2.0361 -3.3364 -0.1889
C -2.6824 -0.1165 -1.5561
O -1.0436 -1.5988 -2.2881
H 1.6654 -3.3434 -0.0656
N -2.9854 0.4182 -2.7671
N -3.6006 0.1630 -0.6387
O -0.7444 0.5002 0.4207
C 0.6676 -1.4564 0.0157